Deprotonation enthalpies (calculated, isolated molecules, 298.15 K, from a machine-learned potential, ±2 kJ/mol)

**CS(=O)C=COCc1ccc([N+](=O)[O-])cc1**

| ion formed | atom | deprotonation enthalpy (kJ/mol) |
| --- | --- | --- |
| [CH2-]S(=O)C=COCc1ccc([N+](=O)[O-])cc1 | C | 1537 |

**CS(=O)COC=CC1CC1**

| ion formed | atom | deprotonation enthalpy (kJ/mol) |
| --- | --- | --- |
| CS(=O)[CH-]OC=CC1CC1 | C | 1544 |
| [CH2-]S(=O)COC=CC1CC1 | C | 1547 |

**CS(=O)COC=CCC(=O)O**

| ion formed | atom | deprotonation enthalpy (kJ/mol) |
| --- | --- | --- |
| CS(=O)COC=CCC(=O)[O-] | O | 1409 |
| CS(=O)COC=C[CH-]C(=O)O | C | 1469 |
| [CH2-]S(=O)COC=CCC(=O)O | C | 1491 |
| CS(=O)[CH-]OC=CCC(=O)O | C | 1505 |

**CS(=O)COC=CCF**

| ion formed | atom | deprotonation enthalpy (kJ/mol) |
| --- | --- | --- |
| CS(=O)[CH-]OC=CCF | C | 1526 |
| [CH2-]S(=O)COC=CCF | C | 1532 |

**CSC=COCC=O**

| ion formed | atom | deprotonation enthalpy (kJ/mol) |
| --- | --- | --- |
| CSC=CO[CH-]C=O | C | 1487 |

**CSCOC=CS(C)=O**

| ion formed | atom | deprotonation enthalpy (kJ/mol) |
| --- | --- | --- |
| [CH2-]S(=O)C=COCSC | C | 1555 |

**C[Si](C)(C)COC=CN**

| ion formed | atom | deprotonation enthalpy (kJ/mol) |
| --- | --- | --- |
| C[Si](C)(C)COC=C[NH-] | N | 1564 |

**Cc1ccc(COC=CC(=O)O)cc1**

| ion formed | atom | deprotonation enthalpy (kJ/mol) |
| --- | --- | --- |
| Cc1ccc(COC=CC(=O)[O-])cc1 | O | 1443 |

**Cc1ccc(COC=CCC(=O)O)cc1**

| ion formed | atom | deprotonation enthalpy (kJ/mol) |
| --- | --- | --- |
| Cc1ccc(COC=CCC(=O)[O-])cc1 | O | 1428 |
| Cc1ccc(COC=C[CH-]C(=O)O)cc1 | C | 1494 |